Distorted molecules, computed positions (nm), relaxed positions (nm), forces (kJ/mol/nm, ±9) and work on the way back, half of force times distance (kJ/mol). Atoms in the order of the SMILES, hydrogens last

CCC(=O)/C=C\[C@H](O)CC(=O)O

atom x y z x0 y0 z0 Fx Fy Fz work
C1 -0.0374 -0.2159 0.3117 -0.0321 -0.2194 0.3120 2369 -1200 626 8.5
C2 -0.0632 -0.2379 0.1541 -0.0727 -0.2407 0.1676 -4243 -3040 5552 61.9
C3 -0.0383 -0.1229 0.0762 -0.0415 -0.1226 0.0787 -421 -661 -2456 -2.5
O4 0.0250 -0.0315 0.1201 0.0148 -0.0234 0.1212 603 1903 228 4.8
C5 -0.0899 -0.1361 -0.0622 -0.0839 -0.1354 -0.0627 1302 6006 -2414 6.6
C6 -0.0885 -0.0291 -0.1584 -0.0884 -0.0340 -0.1501 861 -2162 7887 38.1
C7 -0.0645 0.1141 -0.1270 -0.0502 0.1086 -0.1262 5200 -4350 1076 49.6
O8 -0.1233 0.1755 -0.2227 -0.1184 0.1844 -0.2248 -1094 6665 -2739 29.9
C9 0.1021 0.1252 -0.1234 0.1009 0.1266 -0.1378 590 1504 -4521 33.3
C10 0.1492 0.2733 -0.1148 0.1411 0.2696 -0.1165 -4617 1552 1231 14.8
O11 0.0574 0.3647 -0.1058 0.0655 0.3635 -0.1091 3707 -2809 -533 17.6
O12 0.2794 0.2997 -0.1130 0.2742 0.2839 -0.1072 -2611 -13457 -3088 104.1
H13 -0.0568 -0.3132 0.3756 -0.0557 -0.3072 0.3719 -222 1925 -1397 8.2
H14 -0.0891 -0.1257 0.3505 -0.0841 -0.1337 0.3543 -3 -836 -313 2.7
H15 0.0747 -0.1964 0.3385 0.0745 -0.1996 0.3197 -1734 -198 -836 8.3
H16 -0.1860 -0.2592 0.1653 -0.1797 -0.2617 0.1585 2678 712 -984 10.9
H17 -0.0319 -0.3373 0.1214 -0.0224 -0.3278 0.1244 460 431 -316 3.8
H18 -0.1091 -0.2219 -0.1125 -0.1172 -0.2334 -0.0945 -664 -2982 -386 16.4
H19 -0.1185 -0.0526 -0.2493 -0.1242 -0.0533 -0.2506 -1164 -751 -4083 6.2
H20 -0.0833 0.1425 -0.0309 -0.0807 0.1391 -0.0259 -1256 632 2592 3.8
H21 -0.0992 0.2750 -0.2030 -0.0981 0.2766 -0.2057 -861 -2224 -933 -1.0
H22 0.1585 0.0553 -0.0613 0.1525 0.0648 -0.0645 -334 244 -70 2.3
H23 0.1341 0.1094 -0.2441 0.1349 0.0968 -0.2372 -641 -158 2867 10.6
H24 0.2926 0.3770 -0.0941 0.2908 0.3784 -0.0954 2098 13255 3009 5.4

Sum of the work: 444.2 kJ/mol. Energy above the relaxed shape: 440.8 kJ/mol

Cc1ccc(/C=C\C(F)(F)F)cc1

atom x y z x0 y0 z0 Fx Fy Fz work
C1 -0.3517 -0.0693 0.0909 -0.3460 -0.0748 0.1007 4622 -909 5640 43.3
C2 -0.1983 -0.0640 0.0551 -0.2034 -0.0638 0.0546 -2830 -159 -659 7.4
C3 -0.1566 -0.1468 -0.0492 -0.1554 -0.1448 -0.0483 1603 993 1167 2.5
C4 -0.0206 -0.1394 -0.0846 -0.0231 -0.1368 -0.0890 -1158 508 -631 3.5
C5 0.0647 -0.0395 -0.0341 0.0651 -0.0456 -0.0301 992 -772 628 3.8
C6 0.2085 -0.0434 -0.0835 0.2037 -0.0429 -0.0784 -4065 68 1396 13.3
C7 0.2877 0.0593 -0.0834 0.2915 0.0578 -0.0858 3843 576 -1503 8.7
C8 0.2650 0.2031 -0.0516 0.2685 0.2012 -0.0508 3065 661 908 5.1
F9 0.3688 0.2808 -0.1180 0.3575 0.2783 -0.1146 -2288 -1491 1464 17.3
F10 0.2840 0.2274 0.0869 0.2842 0.2257 0.0806 -466 -93 -2360 7.5
F11 0.1505 0.2493 -0.0891 0.1471 0.2456 -0.0842 -515 601 52 -0.1
C12 0.0207 0.0395 0.0744 0.0176 0.0343 0.0741 -1934 -1590 -917 7.3
C13 -0.1131 0.0247 0.1153 -0.1147 0.0249 0.1153 313 1009 681 -0.1
H14 -0.3604 -0.1554 0.1661 -0.3588 -0.1604 0.1670 1 605 -1154 -2.0
H15 -0.4097 -0.0894 0.0149 -0.4135 -0.0879 0.0163 -2857 -652 -3822 2.3
H16 -0.3845 0.0094 0.1575 -0.3763 0.0144 0.1553 -33 731 -535 2.3
H17 -0.2298 -0.2119 -0.0900 -0.2220 -0.2151 -0.0967 -91 -646 -611 2.7
H18 0.0121 -0.1998 -0.1674 0.0126 -0.2009 -0.1687 327 -224 -68 0.2
H19 0.2356 -0.1396 -0.1171 0.2397 -0.1382 -0.1156 695 -663 -425 0.6
H20 0.3901 0.0355 -0.1269 0.3911 0.0387 -0.1230 -1186 838 814 2.3
H21 0.0778 0.1039 0.1322 0.0839 0.1028 0.1247 1307 1052 429 1.8
H22 -0.1572 0.0889 0.1946 -0.1495 0.0874 0.1964 658 -439 -492 2.4

Sum of the work: 132.0 kJ/mol. Energy above the relaxed shape: 134.5 kJ/mol

C#Cc1cc(=O)c2ccccc2o1

atom x y z x0 y0 z0 Fx Fy Fz work
C1 0.1908 0.3954 0.0311 0.1943 0.4054 0.0309 5487 16383 -312 91.5
C2 0.1559 0.2912 0.0331 0.1559 0.2912 0.0331 -4475 -13329 240 0.0
C3 0.1121 0.1555 0.0367 0.1121 0.1555 0.0367 5 -119 33 0.0
C4 0.1774 0.0580 0.1033 0.1774 0.0580 0.1033 -44 10 -34 0.0
C5 0.1282 -0.0791 0.1036 0.1282 -0.0791 0.1036 36 4 27 0.0
O6 0.1843 -0.1701 0.1626 0.1843 -0.1701 0.1626 -13 8 -12 0.0
C7 0.0043 -0.0978 0.0262 0.0043 -0.0978 0.0262 -14 -22 -2 0.0
C8 -0.0567 -0.2235 0.0163 -0.0567 -0.2235 0.0163 5 17 5 0.0
C9 -0.1728 -0.2393 -0.0565 -0.1728 -0.2393 -0.0565 -10 -22 4 0.0
C10 -0.2302 -0.1290 -0.1210 -0.2302 -0.1290 -0.1210 -9 31 -24 0.0
C11 -0.1718 -0.0041 -0.1127 -0.1718 -0.0041 -0.1127 22 -25 28 0.0
C12 -0.0545 0.0103 -0.0386 -0.0545 0.0103 -0.0386 -34 -4 -27 0.0
O13 -0.0019 0.1363 -0.0340 -0.0019 0.1363 -0.0340 34 2 20 0.0
H14 0.2280 0.5061 0.0290 0.2280 0.5061 0.0290 -988 -2937 59 0.0
H15 0.2678 0.0818 0.1572 0.2678 0.0818 0.1572 -9 -2 -6 0.0
H16 -0.0096 -0.3062 0.0675 -0.0096 -0.3062 0.0675 8 -6 3 0.0
H17 -0.2196 -0.3363 -0.0639 -0.2196 -0.3363 -0.0639 5 1 0 0.0
H18 -0.3211 -0.1414 -0.1781 -0.3211 -0.1414 -0.1781 1 -1 3 0.0
H19 -0.2143 0.0823 -0.1616 -0.2143 0.0823 -0.1616 -6 11 -6 0.0

Sum of the work: 91.5 kJ/mol. Energy above the relaxed shape: 86.1 kJ/mol

OCCC=C=CCC1CCC1

atom x y z x0 y0 z0 Fx Fy Fz work
O1 0.1530 -0.2788 0.0623 0.1530 -0.2788 0.0623 -5 8 17 0.0
C2 0.2894 -0.2535 0.0903 0.2894 -0.2535 0.0903 7 10 -14 0.0
C3 0.3267 -0.1081 0.0637 0.3267 -0.1081 0.0637 -5 -14 15 0.0
C4 0.2506 -0.0157 0.1550 0.2506 -0.0157 0.1550 44 -30 -6 0.0
C5 0.1456 0.0529 0.1174 0.1456 0.0529 0.1174 -28 40 -9 0.0
C6 0.0414 0.1211 0.0770 0.0414 0.1211 0.0770 12 -25 30 0.0
C7 -0.0995 0.0684 0.0759 -0.0995 0.0684 0.0759 164 75 -12 0.0
C8 -0.1532 0.0555 -0.0654 -0.1532 0.0555 -0.0654 1624 1326 589 0.0
C9 -0.1737 0.1836 -0.1495 -0.1737 0.1836 -0.1495 1140 1041 -725 0.0
C10 -0.3011 0.1188 -0.2080 -0.3011 0.1188 -0.2080 49 2031 -969 0.0
C11 -0.2974 0.0453 -0.0827 -0.3032 0.0246 -0.0856 -2683 -8388 -894 95.9
H12 0.1020 -0.2105 0.1068 0.1020 -0.2105 0.1068 6 -13 -9 0.0
H13 0.3131 -0.2794 0.1941 0.3131 -0.2794 0.1941 -4 -3 3 0.0
H14 0.3465 -0.3195 0.0253 0.3465 -0.3195 0.0253 -5 7 2 0.0
H15 0.4340 -0.0956 0.0794 0.4340 -0.0956 0.0794 6 7 0 0.0
H16 0.3043 -0.0841 -0.0402 0.3043 -0.0841 -0.0402 -2 -7 -4 0.0
H17 0.2825 -0.0102 0.2587 0.2825 -0.0102 0.2587 -8 -3 0 0.0
H18 0.0569 0.2215 0.0386 0.0569 0.2215 0.0386 -4 -2 4 0.0
H19 -0.1640 0.1367 0.1317 -0.1640 0.1367 0.1317 2 9 -5 0.0
H20 -0.1034 -0.0283 0.1265 -0.1034 -0.0283 0.1265 -3 -12 5 0.0
H21 -0.0926 -0.0160 -0.1216 -0.0926 -0.0160 -0.1216 -346 -96 -8 0.0
H22 -0.0947 0.2136 -0.2180 -0.0947 0.2136 -0.2180 83 111 -34 0.0
H23 -0.1989 0.2680 -0.0848 -0.1989 0.2680 -0.0848 -3 -29 -9 0.0
H24 -0.2789 0.0640 -0.2993 -0.2789 0.0640 -0.2993 -40 -252 265 0.0
H25 -0.3875 0.1826 -0.2248 -0.3875 0.1826 -0.2248 54 114 -116 0.0
H26 -0.3327 -0.0790 -0.1006 -0.3327 -0.0790 -0.1006 686 2897 572 0.0
H27 -0.3623 0.0673 -0.0045 -0.3623 0.0673 -0.0045 -740 1195 1312 0.0

Sum of the work: 95.9 kJ/mol. Energy above the relaxed shape: 108.7 kJ/mol

CN(C)[C@H]1COC(=O)[C@@H]1N

atom x y z x0 y0 z0 Fx Fy Fz work
C1 0.0755 0.1907 0.1176 0.0755 0.1907 0.1176 -45 -106 26 0.0
N2 -0.0226 0.1128 0.0436 -0.0226 0.1128 0.0436 -748 740 482 0.0
C3 -0.0598 0.1848 -0.0776 -0.0598 0.1848 -0.0776 -20 -142 42 0.0
C4 0.0208 -0.0196 0.0198 0.0299 -0.0190 0.0136 3857 469 -2739 26.2
C5 0.0629 -0.0961 0.1418 0.0629 -0.0961 0.1418 -605 -268 815 0.0
O6 0.0483 -0.2354 0.1105 0.0483 -0.2354 0.1105 22 46 -9 0.0
C7 -0.0273 -0.2500 -0.0005 -0.0273 -0.2500 -0.0005 22 -1 -16 0.0
O8 -0.0538 -0.3566 -0.0478 -0.0538 -0.3566 -0.0478 5 24 -2 0.0
C9 -0.0689 -0.1133 -0.0540 -0.0689 -0.1133 -0.0540 -964 -321 236 0.0
N10 -0.0735 -0.1059 -0.1986 -0.0735 -0.1059 -0.1986 80 147 93 0.0
H11 0.1690 0.2043 0.0612 0.1690 0.2043 0.0612 2 -53 -36 0.0
H12 0.0989 0.1430 0.2126 0.0989 0.1430 0.2126 2 5 6 0.0
H13 0.0340 0.2890 0.1390 0.0340 0.2890 0.1390 -7 -25 -18 0.0
H14 -0.1334 0.1285 -0.1340 -0.1334 0.1285 -0.1340 5 14 -3 0.0
H15 -0.1018 0.2812 -0.0493 -0.1018 0.2812 -0.0493 7 -13 8 0.0
H16 0.0269 0.2024 -0.1430 0.0269 0.2024 -0.1430 24 -45 16 0.0
H17 0.1207 -0.0127 -0.0494 0.1207 -0.0127 -0.0494 -1480 -216 1003 0.0
H18 0.1645 -0.0817 0.1771 0.1645 -0.0817 0.1771 -16 125 -157 0.0
H19 -0.0079 -0.0695 0.2203 -0.0079 -0.0695 0.2203 60 -171 323 0.0
H20 -0.1686 -0.0922 -0.0140 -0.1686 -0.0922 -0.0140 -261 -244 -134 0.0
H21 0.0190 -0.1233 -0.2360 0.0190 -0.1233 -0.2360 58 20 8 0.0
H22 -0.1317 -0.1814 -0.2330 -0.1317 -0.1814 -0.2330 0 13 59 0.0

Sum of the work: 26.2 kJ/mol. Energy above the relaxed shape: 28.2 kJ/mol